Vibrations, computed (gas phase, harmonic)

CC(=O)/C=C\CO, C5H8O2:

Frequencies (harmonic, cm-1): 52, 119, 143, 206, 229, 341, 392, 497, 618, 619, 684, 754, 862, 922, 982, 1007, 1041, 1059, 1092, 1215, 1231, 1268, 1385, 1396, 1439, 1459, 1474, 1484, 1506, 1662, 1738, 3020, 3045, 3114, 3115, 3157, 3170, 3178, 3742
Zero-point energy: 325.5 kJ/mol
Entropy at 298.15 K (vibrations below 60 cm^-1 counted as 60): 363.1 J/(mol K)
Rotational constants (GHz): 5.361, 1.790, 1.433

CC(=O)/C=C/COC(C)=O, C7H10O3:

Frequencies (harmonic, cm-1): 33, 38, 60, 72, 141, 145, 163, 176, 283, 325, 376, 461, 518, 546, 582, 611, 672, 807, 843, 862, 989, 1000, 1014, 1026, 1049, 1070, 1074, 1143, 1262, 1282, 1286, 1316, 1334, 1398, 1402, 1419, 1478, 1481, 1488, 1488, 1490, 1697, 1741, 1799, 3050, 3068, 3078, 3122, 3144, 3146, 3168, 3170, 3184, 3189
Zero-point energy: 423.2 kJ/mol
Entropy at 298.15 K (vibrations below 60 cm^-1 counted as 60): 449.7 J/(mol K)
Rotational constants (GHz): 3.185, 0.523, 0.492

CC(=O)/C=C\COC(C)=O, C7H10O3:

Frequencies (harmonic, cm-1): 18, 39, 71, 87, 97, 124, 160, 288, 298, 338, 350, 432, 511, 575, 614, 650, 699, 728, 840, 872, 975, 982, 1003, 1044, 1049, 1060, 1074, 1088, 1218, 1240, 1273, 1298, 1373, 1394, 1413, 1448, 1459, 1475, 1481, 1484, 1488, 1668, 1746, 1800, 3044, 3067, 3094, 3112, 3142, 3151, 3168, 3169, 3183, 3188
Zero-point energy: 422.5 kJ/mol
Entropy at 298.15 K (vibrations below 60 cm^-1 counted as 60): 445.8 J/(mol K)
Rotational constants (GHz): 4.313, 0.539, 0.523